**Tautomeric equilibria (computed, gas phase, 298.15 K, machine-learned potential, ±0.6 kcal/mol)**

tautomer A: tautomer B | ΔH (A to B) (kcal/mol) | ΔG (A to B) (kcal/mol)
- CS(=O)(=O)COC(=O)C(O)C(=O)O: CS(=O)(=O)COC(=O)C(=O)C(O)O | 21.4 | 19.8
- CS(=O)(=O)COC(=O)C(O)C(=O)O: CS(=O)(=O)COC(=O)C(O)=C(O)O | 13.4 | 12.9
- CS(=O)(=O)COC(=O)C(O)C(=O)O: CS(=O)(=O)COC(O)C(=O)C(=O)O | 17.9 | 17.1
- CS(=O)(=O)COC(=O)C(O)C(=O)O: CS(=O)(=O)COC(O)=C(O)C(=O)O | 12.2 | 12.7
- CS(=O)(=O)COC(=O)C(O)C(F)(F)F: CS(=O)(=O)COC(O)=C(O)C(F)(F)F | 24.5 | 25.1
- CS(=O)(=O)COC(=O)C(O)C(F)(F)F: CS(=O)(=O)COC(O)C(=O)C(F)(F)F | 17.7 | 17.7
- CS(=O)(=O)COC(=O)C(O)C(N)=O: CS(=O)(=O)COC(=O)C(O)C(=N)O | 15.1 | 15.0
- CS(=O)(=O)COC(=O)C(O)C(N)=O: CS(=O)(=O)COC(=O)C(O)=C(N)O | 10.4 | 9.8
- CS(=O)(=O)COC(=O)C(O)C(N)=O: CS(=O)(=O)COC(O)=C(O)C(=N)O | 27.5 | 28.3
- CS(=O)(=O)COC(=O)C(O)C(N)=O: CS(=O)(=O)COC(O)C(=O)C(N)=O | 15.7 | 15.1
- CS(=O)(=O)COC(=O)C(O)CN: CS(=O)(=O)COC(O)C(=O)CN | 14.3 | 12.9
- CS(=O)(=O)COC(=O)C(O)CN: CS(=O)(=O)COC(O)=C(O)CN | 24.3 | 24.0
- CS(=O)(=O)COC(=O)C(O)CN: CS(=O)(=O)COC(O)C(O)=CN | 20.7 | 19.8
- CS(=O)(=O)COC(=O)C(O)CN: CS(=O)(=O)COC(O)C(O)C=N | 19.6 | 19.5